## Bonds broken and formed, calculated (gas phase, 298.15 K, bond dissociation enthalpies in kcal/mol, ±0.7 kcal/mol)

COC1CCN(CCC2(C(=O)O)CCCCC2)C1 + chlorine, ClCl → O=C(O)C1(Cl)CCCCC1 + COC1CCN(CCCl)C1; broken C-C in COC1CCN(CCC2(C(=O)O)CCCCC2)C1 82.6, Cl-Cl in chlorine, ClCl 57.8; formed C-Cl in O=C(O)C1(Cl)CCCCC1 74.5, C-Cl in COC1CCN(CCCl)C1 84.3; ΔH 140.4 - 158.8 = -18.4 kcal/mol